**Geometry and vibrations (calculated, isolated molecules, Å, at the energy minimum)**

C=C[C@H](N)C(=O)OCO, C5H9NO3

Harmonic vibrations (cm^-1): 44, 69, 114, 153, 198, 210, 291, 315, 344, 366, 529, 564, 586, 624, 699, 799, 876, 914, 951, 958, 997, 1026, 1053, 1077, 1137, 1153, 1212, 1264, 1307, 1320, 1328, 1410, 1424, 1446, 1460, 1522, 1666, 1693, 1778, 3045, 3076, 3160, 3179, 3183, 3256, 3505, 3588, 3798
Zero-point energy: 92.4 kcal/mol
Entropy at 298.15 K (vibrations below 60 cm^-1 counted as 60): 406.7 J/(mol K)
Rotational constants (GHz): 3.071, 0.974, 0.865

18
C5H9NO3
C 0.798 0.799 -0.088
O -1.170 0.154 1.075
H -1.451 -2.436 0.936
H 2.308 -0.428 -0.623
H -2.837 -0.315 2.093
C 0.050 -0.262 0.711
O -2.257 -1.921 1.049
H -1.335 -1.098 2.692
N 2.203 0.508 -0.249
O 0.489 -1.357 0.976
H -0.981 1.086 -1.358
C 0.717 0.961 -2.588
H 0.158 1.081 -3.504
H 2.655 0.498 0.655
C 0.093 0.965 -1.413
H 1.790 0.858 -2.651
C -1.924 -0.827 1.817
H 0.693 1.734 0.469

NC(=O)c1ccc2cnnnc2c1NC(=O)[C@H]1CCON1, C12H12N6O3

Harmonic vibrations (cm^-1): 31, 37, 60, 65, 80, 94, 125, 143, 169, 198, 214, 217, 265, 302, 310, 321, 395, 409, 440, 468, 489, 494, 551, 568, 572, 579, 599, 639, 680, 695, 699, 718, 745, 759, 775, 797, 827, 838, 872, 879, 893, 896, 940, 962, 964, 971, 990, 1003, 1026, 1058, 1088, 1121, 1126, 1142, 1175, 1182, 1212, 1243, 1252, 1265, 1275, 1283, 1320, 1325, 1360, 1376, 1377, 1385, 1411, 1439, 1459, 1504, 1506, 1519, 1547, 1582, 1631, 1634, 1662, 1753, 1766, 3007, 3081, 3101, 3136, 3145, 3168, 3190, 3205, 3443, 3526, 3572, 3693
Zero-point energy: 157.3 kcal/mol
Entropy at 298.15 K (vibrations below 60 cm^-1 counted as 60): 562.7 J/(mol K)
Rotational constants (GHz): 0.481, 0.248, 0.178

33
C12H12N6O3
H -0.126 -3.394 1.466
C 0.353 -2.765 -2.613
H 1.137 -3.730 -0.883
H 1.048 -2.977 2.622
C -0.561 -1.316 -4.443
H 0.948 1.168 2.804
N -0.348 0.533 -0.071
N 0.774 -2.987 1.653
N -1.252 0.832 -3.947
H -0.124 2.000 3.939
O 0.554 3.385 1.080
N -0.941 0.688 -2.707
H 0.381 4.154 2.992
C -0.191 -1.564 -3.105
N -1.070 -0.180 -4.850
C -0.923 1.819 1.896
C -0.084 -0.571 -0.865
C -0.798 0.471 1.214
H 0.518 -3.601 -3.278
N -0.793 2.933 0.948
C 1.076 -1.837 0.980
O -1.044 -0.560 1.812
O 1.852 -1.003 1.400
C 0.234 1.983 2.913
C 0.842 3.307 2.474
C 0.685 -2.833 -1.284
H -0.435 -2.078 -5.203
H -0.448 1.432 -0.527
C -0.413 -0.484 -2.246
C 0.495 -1.740 -0.402
H -1.368 3.706 1.276
H 1.922 3.354 2.580
H -1.902 1.853 2.372

O=[N+]([O-])c1nc(F)oc1N(CO)O/C=N\O, C5H5FN4O6

Harmonic vibrations (cm^-1): 16, 26, 61, 96, 114, 126, 162, 169, 197, 211, 249, 303, 347, 353, 406, 407, 434, 448, 469, 556, 616, 638, 681, 708, 722, 747, 777, 781, 854, 872, 914, 958, 1028, 1053, 1070, 1105, 1151, 1162, 1246, 1313, 1319, 1350, 1388, 1393, 1409, 1428, 1438, 1507, 1596, 1668, 1712, 1723, 3070, 3151, 3260, 3811, 3844
Zero-point energy: 83.8 kcal/mol
Entropy at 298.15 K (vibrations below 60 cm^-1 counted as 60): 506.3 J/(mol K)
Rotational constants (GHz): 0.749, 0.408, 0.286

21
C5H5FN4O6
H -1.734 0.127 -2.015
N 1.751 1.769 -2.263
O -1.587 -1.157 1.218
C -1.712 1.046 -0.331
O 1.270 0.926 -3.274
C 0.560 -1.237 1.612
O 0.420 0.397 -0.974
H -1.539 2.024 -0.780
H 1.721 1.270 -4.048
C 1.264 1.460 -1.134
O 2.679 -1.771 2.233
N 1.963 -0.955 1.685
C -1.231 -2.182 2.007
C -0.395 -0.527 0.956
O 2.325 0.110 1.194
H 1.528 2.019 -0.252
F -2.213 -2.916 2.420
N -0.409 0.618 0.178
O -2.288 0.151 -1.229
H -2.379 1.143 0.521
N 0.006 -2.316 2.276